Conformers, calculated (gas phase, atoms numbered as in the SMILES, hydrogens last, ±0.4 kJ/mol)

**CO/N=C/C(C(=O)OC)(C(=O)OC)[P@](C)c1nc(O)n(C#N)n1**

{"conformer": "1", "shape": "C1-O2-N3-C4 180°; N3-C4-C5-C6 137°; C4-C5-C6-O7 5°; C5-C6-O8-C9 -177°; C4-C5-C10-O11 -103°", "relative_energy_kj_per_mol": 0.0}
{"conformer": "2", "shape": "C1-O2-N3-C4 -179°; N3-C4-C5-C6 122°; C4-C5-C6-O7 102°; C5-C6-O8-C9 -179°; C4-C5-C10-O11 8°", "relative_energy_kj_per_mol": 6.7}
{"conformer": "3", "shape": "C1-O2-N3-C4 177°; N3-C4-C5-C6 152°; C4-C5-C6-O7 -152°; C5-C6-O8-C9 174°; C4-C5-C10-O11 -120°", "relative_energy_kj_per_mol": 11.3}
{"conformer": "4", "shape": "C1-O2-N3-C4 179°; N3-C4-C5-C6 -141°; C4-C5-C6-O7 -142°; C5-C6-O8-C9 175°; C4-C5-C10-O11 32°", "relative_energy_kj_per_mol": 12.6}
{"conformer": "5", "shape": "C1-O2-N3-C4 178°; N3-C4-C5-C6 17°; C4-C5-C6-O7 88°; C5-C6-O8-C9 -180°; C4-C5-C10-O11 16°", "relative_energy_kj_per_mol": 13.8}

**CO/N=C/[C@]1(N[C@H](NN)Sc2ccccc2)C[C@@H]1Cl**

{"conformer": "1", "shape": "C1-O2-N3-C4 180°; N3-C4-C5-N6 -3°; C4-C5-N6-C7 -71°; C5-N6-C7-N8 -83°; N6-C7-N8-N9 -180°", "relative_energy_kj_per_mol": 0.0}
{"conformer": "2", "shape": "C1-O2-N3-C4 176°; N3-C4-C5-N6 113°; C4-C5-N6-C7 -62°; C5-N6-C7-N8 -147°; N6-C7-N8-N9 58°", "relative_energy_kj_per_mol": 14.2}
{"conformer": "3", "shape": "C1-O2-N3-C4 180°; N3-C4-C5-N6 -3°; C4-C5-N6-C7 -70°; C5-N6-C7-N8 -74°; N6-C7-N8-N9 -66°", "relative_energy_kj_per_mol": 19.7}
{"conformer": "4", "shape": "C1-O2-N3-C4 176°; N3-C4-C5-N6 -87°; C4-C5-N6-C7 74°; C5-N6-C7-N8 -159°; N6-C7-N8-N9 168°", "relative_energy_kj_per_mol": 21.4}
{"conformer": "5", "shape": "C1-O2-N3-C4 170°; N3-C4-C5-N6 10°; C4-C5-N6-C7 93°; C5-N6-C7-N8 82°; N6-C7-N8-N9 65°; hydrogen bond N9-H···N6 2.27 Å", "relative_energy_kj_per_mol": 25.3}

**CO/N=C/[C@]1(N[C@@H](NN)Sc2ccccc2)C[C@H]1Cl**

{"conformer": "1", "shape": "C1-O2-N3-C4 177°; N3-C4-C5-N6 146°; C4-C5-N6-C7 -79°; C5-N6-C7-N8 158°; N6-C7-N8-N9 -168°", "relative_energy_kj_per_mol": 0.0}
{"conformer": "2", "shape": "C1-O2-N3-C4 -178°; N3-C4-C5-N6 -157°; C4-C5-N6-C7 -90°; C5-N6-C7-N8 74°; N6-C7-N8-N9 68°", "relative_energy_kj_per_mol": 2.3}
{"conformer": "3", "shape": "C1-O2-N3-C4 -174°; N3-C4-C5-N6 -136°; C4-C5-N6-C7 65°; C5-N6-C7-N8 168°; N6-C7-N8-N9 -74°", "relative_energy_kj_per_mol": 5.6}
{"conformer": "4", "shape": "C1-O2-N3-C4 179°; N3-C4-C5-N6 164°; C4-C5-N6-C7 62°; C5-N6-C7-N8 132°; N6-C7-N8-N9 45°", "relative_energy_kj_per_mol": 12.4}

**CO/N=C/[C@H]1CCC[C@H]2C[C@@H]21**

{"conformer": "1", "shape": "C1-O2-N3-C4 -179°; N3-C4-C5-C6 -7°", "relative_energy_kj_per_mol": 0.0}
{"conformer": "2", "shape": "C1-O2-N3-C4 -179°; N3-C4-C5-C6 119°", "relative_energy_kj_per_mol": 1.1}

**CO/N=C/[C@H]1NC[C@H](/N=N/c2nccnn2)[C@@H](NC(C)=O)C[C@@H]1F**

{"conformer": "1", "shape": "C1-O2-N3-C4 179°; N3-C4-C5-N6 9°; C7-C8-N9-N10 133°; N9-N10-C11-N12 -127°; C8-C17-N18-C19 -157°; hydrogen bond N6-H···N3 2.17 Å", "relative_energy_kj_per_mol": 0.0}
{"conformer": "2", "shape": "C1-O2-N3-C4 180°; N3-C4-C5-N6 11°; C7-C8-N9-N10 -98°; N9-N10-C11-N12 -51°; C8-C17-N18-C19 63°; hydrogen bond N6-H···N3 2.17 Å", "relative_energy_kj_per_mol": 0.1}
{"conformer": "3", "shape": "C1-O2-N3-C4 -179°; N3-C4-C5-N6 -18°; C7-C8-N9-N10 139°; N9-N10-C11-N12 57°; C8-C17-N18-C19 60°", "relative_energy_kj_per_mol": 10.9}
{"conformer": "4", "shape": "C1-O2-N3-C4 176°; N3-C4-C5-N6 -83°; C7-C8-N9-N10 138°; N9-N10-C11-N12 -129°; C8-C17-N18-C19 -155°", "relative_energy_kj_per_mol": 13.7}
{"conformer": "5", "shape": "C1-O2-N3-C4 179°; N3-C4-C5-N6 15°; C7-C8-N9-N10 115°; N9-N10-C11-N12 -49°; C8-C17-N18-C19 63°", "relative_energy_kj_per_mol": 18.9}

**CO/N=C/[C@H]1NC[C@@H](/N=N\c2nccnn2)[C@H](NC(C)=O)C[C@@H]1F**

{"conformer": "1", "shape": "C1-O2-N3-C4 178°; N3-C4-C5-N6 11°; C7-C8-N9-N10 -126°; N9-N10-C11-N12 76°; C8-C17-N18-C19 -66°", "relative_energy_kj_per_mol": 0.0}
{"conformer": "2", "shape": "C1-O2-N3-C4 180°; N3-C4-C5-N6 -113°; C7-C8-N9-N10 -120°; N9-N10-C11-N12 78°; C8-C17-N18-C19 -64°", "relative_energy_kj_per_mol": 8.2}